**Geometry of C[Si](C)(C)/C=C(\c1ccc(N)cc1)C1CC1, C14H21NSi, calculated (gas phase, Å, at the energy minimum)**

Rotational constants (GHz): 0.543, 0.385, 0.269

37
C14H21NSi
C 0.4016 -1.7971 2.1923
H 1.7655 -2.8192 0.7708
C -1.3877 2.0790 -0.5443
C -0.1761 -1.2910 -2.9434
H -0.1428 3.5719 2.9520
H 2.2140 2.9170 0.9832
C 0.0872 0.6184 1.7917
H -0.6596 -3.3108 0.9478
H -2.1865 -1.9139 -2.5149
H -0.9853 4.4249 1.6596
N -0.2715 -1.5411 -4.3145
C 0.0466 -0.8934 -0.1598
H -1.5909 3.0740 -0.9472
C 1.0171 -0.8338 -2.3830
H -1.7899 3.1139 2.5222
H 1.8658 -0.6312 -3.0240
H 1.8342 2.2265 -0.5963
C -1.1390 -1.3636 -0.7271
C 0.1598 -0.6341 1.3014
Si -0.1704 2.2201 0.8670
H 1.3283 3.8716 -0.2081
H 0.4267 -1.5429 3.2432
C 1.4555 2.8671 0.2008
C 1.1221 -0.6419 -1.0111
C -0.1152 -3.1792 1.8699
C 1.3493 -2.8951 1.7646
C -0.8330 3.4457 2.1162
H -2.3344 1.6519 -0.2111
H -1.9929 -1.5532 -0.0898
H -0.4634 -3.7748 2.6999
H -1.2085 -1.4890 -4.6776
H 0.3658 -1.0022 -4.8767
H 2.0524 -0.2807 -0.5921
H 2.0113 -3.2986 2.5150
H -1.0054 1.4565 -1.3536
H 0.2035 0.7056 2.8729
C -1.2540 -1.5575 -2.0960